# Electron affinities of radicals, calculated (isolated molecules, 298.15 K, ±0.4 kcal/mol)

radical: anion; electron affinity (kcal/mol)
C#C[CH]C(=O)N=C: C#C[CH-]C(=O)N=C; 54.5
[C]#CCC(=O)N=C: [C-]#CCC(=O)N=C; 79.8